**Enthalpies of isomers of C10H10N2O2, calculated (isolated molecules, 298.15 K, from a machine-learned potential, ±3 kJ/mol)**

isomer                         relative enthalpy (kJ/mol)
COc1ccc(-c2cc(N)on2)cc1        170
N#CC[C@@H](Nc1ccccc1)C(=O)O    0
OCOCc1cccc2nnccc12             152
N#CC[C@@H](COc1ccccc1)N=O      300
O=C(Cc1ccncc1)/N=C\[C@@H]1CO1  199
CO[C@@H](Cc1ccc(C#N)cc1)N=O    299